Enthalpies of homolysis, computed (isolated molecules, 298.15 K, ±0.5 kcal/mol)

**CSc1nc(CO)cs1**

bond	radicals formed	enthalpy of homolysis (kcal/mol)
C-S	methyl radical ([CH3]) + OCc1csc([S])n1	67.8
C-H	CSc1nc([CH]O)cs1 + hydrogen atom ([H])	81.5
C-O	[CH2]c1csc(SC)n1 + hydroxyl radical ([OH])	81.7
C-S	C[S] + OCc1cs[c]n1	87.3
C-H	[CH2]Sc1nc(CO)cs1 + hydrogen atom ([H])	95.6
C-C	CSc1n[c]cs1 + [CH2]O	102.9
O-H	CSc1nc(C[O])cs1 + hydrogen atom ([H])	105.5
C-H	CSc1nc(CO)[c]s1 + hydrogen atom ([H])	118.9

**CCc1nc(C)co1**

bond	radicals formed	enthalpy of homolysis (kcal/mol)
C-C	methyl radical ([CH3]) + [CH2]c1nc(C)co1	77.7
C-H	C[CH]c1nc(C)co1 + hydrogen atom ([H])	86.6
C-H	[CH2]c1coc(CC)n1 + hydrogen atom ([H])	90.8
C-H	[CH2]Cc1nc(C)co1 + hydrogen atom ([H])	102.3
C-C	CCc1n[c]co1 + methyl radical ([CH3])	111.1
C-C	ethyl radical ([CH2]C) + Cc1co[c]n1	111.8
C-H	CCc1nc(C)[c]o1 + hydrogen atom ([H])	121.0

**N#Cc1cccc(NCO)c1**

bond	radicals formed	enthalpy of homolysis (kcal/mol)
C-N	N#Cc1cccc([NH])c1 + [CH2]O	76.4
C-O	[CH2]Nc1cccc(C#N)c1 + hydroxyl radical ([OH])	89.8
N-H	N#Cc1cccc([N]CO)c1 + hydrogen atom ([H])	91.5
C-H	N#Cc1cccc(N[CH]O)c1 + hydrogen atom ([H])	93.7
C-N	N#Cc1c[c]ccc1 + [NH]CO	101.9
O-H	N#Cc1cccc(NC[O])c1 + hydrogen atom ([H])	106.6
C-H	N#Cc1cc[c]c(NCO)c1 + hydrogen atom ([H])	112.4
C-H	N#Cc1c[c]cc(NCO)c1 + hydrogen atom ([H])	113.2
C-H	N#Cc1[c]c(NCO)ccc1 + hydrogen atom ([H])	113.7
C-H	N#Cc1[c]ccc(NCO)c1 + hydrogen atom ([H])	115.5
C-C	[C]#N + OCNc1c[c]ccc1	133.7

**CC(C)c1nc(C(C)(C)C)cs1**

bond	radicals formed	enthalpy of homolysis (kcal/mol)
C-C	methyl radical ([CH3]) + C[CH]c1nc(C(C)(C)C)cs1	75.3
C-C	C[C](C)c1csc(C(C)C)n1 + methyl radical ([CH3])	76.7
C-H	C[C](C)c1nc(C(C)(C)C)cs1 + hydrogen atom ([H])	83.1
C-H	[CH2]C(C)c1nc(C(C)(C)C)cs1 + hydrogen atom ([H])	101.9
C-C	isopropyl radical (C[CH]C) + CC(C)(C)c1cs[c]n1	102.2
C-H	[CH2]C(C)(C)c1csc(C(C)C)n1 + hydrogen atom ([H])	102.8
C-C	CC(C)c1n[c]cs1 + tert-butyl radical (C[C](C)C)	103.8
C-H	CC(C)c1nc(C(C)(C)C)[c]s1 + hydrogen atom ([H])	117.9

**C=Cc1ccc(C)o1**

bond	radicals formed	enthalpy of homolysis (kcal/mol)
C-H	[CH2]c1ccc(C=C)o1 + hydrogen atom ([H])	84.5
C-H	C=[C]c1ccc(C)o1 + hydrogen atom ([H])	104.3
C-H	[CH]=Cc1ccc(C)o1 + hydrogen atom ([H])	112.8
C-C	C=Cc1cc[c]o1 + methyl radical ([CH3])	113.0
C-H	C=Cc1[c]cc(C)o1 + hydrogen atom ([H])	119.8
C-H	C=Cc1c[c]c(C)o1 + hydrogen atom ([H])	119.8
C-C	vinyl radical ([CH]=C) + Cc1cc[c]o1	126.3

**CCCC#CCS(C)(=O)=O**

bond	radicals formed	enthalpy of homolysis (kcal/mol)
C-S	[CH2]C#CCCC + C[S](=O)=O	59.7
C-S	CCCC#CC[S](=O)=O + methyl radical ([CH3])	72.6
C-C	ethyl radical ([CH2]C) + [CH2]C#CCS(C)(=O)=O	78.8
C-H	CC[CH]C#CCS(C)(=O)=O + hydrogen atom ([H])	89.4
C-H	CCCC#C[CH]S(C)(=O)=O + hydrogen atom ([H])	90.1
C-C	methyl radical ([CH3]) + [CH2]CC#CCS(C)(=O)=O	91.1
C-H	C[CH]CC#CCS(C)(=O)=O + hydrogen atom ([H])	99.5
C-H	[CH2]CCC#CCS(C)(=O)=O + hydrogen atom ([H])	101.4
C-H	[CH2]S(=O)(=O)CC#CCCC + hydrogen atom ([H])	105.2
C-C	[C]#CCCC + [CH2]S(C)(=O)=O	126.4
C-C	[CH2]CC + [C]#CCS(C)(=O)=O	127.1

**CSC(=O)Cc1ccc(N)cc1**

bond	radicals formed	enthalpy of homolysis (kcal/mol)
C-C	CS[C]=O + [CH2]c1ccc(N)cc1	70.0
C-S	C[S] + Nc1ccc(C[C]=O)cc1	75.6
C-S	methyl radical ([CH3]) + Nc1ccc(CC(=O)[S])cc1	75.7
C-H	CSC(=O)[CH]c1ccc(N)cc1 + hydrogen atom ([H])	81.2
N-H	CSC(=O)Cc1ccc([NH])cc1 + hydrogen atom ([H])	90.8
C-H	[CH2]SC(=O)Cc1ccc(N)cc1 + hydrogen atom ([H])	95.5
C-C	[CH2]C(=O)SC + Nc1cc[c]cc1	98.7
C-N	CSC(=O)Cc1cc[c]cc1 + amino radical ([NH2])	104.5
C-H	CSC(=O)Cc1[c]cc(N)cc1 + hydrogen atom ([H])	112.7
C-H	CSC(=O)Cc1c[c]c(N)cc1 + hydrogen atom ([H])	113.4

**methoxycarbonylcyclopropane (COC(=O)C1CC1)**

bond	radicals formed	enthalpy of homolysis (kcal/mol)
C-O	methyl radical ([CH3]) + [O]C(=O)C1CC1	87.8
C-H	[CH2]OC(=O)C1CC1 + hydrogen atom ([H])	99.3
C-O	methoxy radical (C[O]) + O=[C]C1CC1	100.5
C-C	CO[C]=O + [CH]1CC1	105.1
C-H	COC(=O)[C]1CC1 + hydrogen atom ([H])	108.8
C-H	COC(=O)C1[CH]C1 + hydrogen atom ([H])	109.6